Vibrations of C(=N\[C@H]1CCNC[C@H](Cc2nnon2)C1)/n1cncn1, C11H16N8O (calculated, gas phase, harmonic)

Harmonic vibrations (cm^-1): 23, 26, 37, 48, 60, 74, 109, 124, 131, 191, 238, 246, 267, 299, 320, 344, 364, 370, 413, 443, 483, 511, 559, 604, 651, 662, 685, 697, 712, 768, 783, 819, 831, 866, 886, 890, 912, 918, 938, 944, 965, 966, 979, 1032, 1035, 1048, 1058, 1067, 1081, 1094, 1119, 1153, 1154, 1162, 1195, 1200, 1225, 1227, 1246, 1259, 1290, 1296, 1312, 1317, 1333, 1346, 1349, 1354, 1370, 1385, 1397, 1407, 1409, 1428, 1440, 1463, 1469, 1482, 1486, 1496, 1497, 1510, 1512, 1551, 1601, 1730, 2930, 2936, 2964, 3018, 3045, 3052, 3058, 3075, 3078, 3082, 3096, 3109, 3112, 3276, 3287, 3543
Zero-point energy: 7.960 eV
Entropy at 298.15 K (vibrations below 60 cm^-1 counted as 60): 567.8 J/(mol K)
Rotational constants (GHz): 0.853, 0.117, 0.109